Computed bonds broken and formed (gas phase, 298.15 K, bond dissociation enthalpies in kJ/mol, ±2 kJ/mol):

NC(=O)c1ccc(C(N)=O)nn1 + ammonia, N -> NC(=O)c1ccc(N)nn1 + formamide, NC=O: ΔH 28.8 kJ/mol
  broken: C-C in NC(=O)c1ccc(C(N)=O)nn1 423.9, N-H in ammonia, N 448.6
  formed: C-N in NC(=O)c1ccc(N)nn1 451.1, C-H in formamide, NC=O 392.6

FC1CCC(Cl)CC1 + hydrogen peroxide, OO -> OC1(Cl)CCC(F)CC1 + water, O: ΔH -290.9 kJ/mol
  broken: C-H in FC1CCC(Cl)CC1 406.4, O-O in hydrogen peroxide, OO 209.5
  formed: C-O in OC1(Cl)CCC(F)CC1 410.4, H-O in water, O 496.4

CSc1cc(CO)ccn1 + hydrogen sulfide, S -> methanethiol, CS + OCc1ccnc(S)c1: ΔH 17.9 kJ/mol
  broken: C-S in CSc1cc(CO)ccn1 310.0, S-H in hydrogen sulfide, S 380.5
  formed: C-S in methanethiol, CS 311.1, S-H in OCc1ccnc(S)c1 361.5

NC(=O)c1ccc([N+](=O)[O-])[nH]1 + hydrogen chloride, Cl -> NC(=O)c1[nH]c([N+](=O)[O-])cc1Cl + hydrogen, [H][H]: ΔH 71.6 kJ/mol
  broken: C-H in NC(=O)c1ccc([N+](=O)[O-])[nH]1 499.1, Cl-H in hydrogen chloride, Cl 431.1
  formed: C-Cl in NC(=O)c1[nH]c([N+](=O)[O-])cc1Cl 423.2, H-H in hydrogen, [H][H] 435.4